**Computed bonds broken and formed (gas phase, 298.15 K, bond dissociation enthalpies in kJ/mol, ±2 kJ/mol)**

C#CSc1nnno1 + C -> CSc1nnno1 + C#C: ΔH -8.3 kJ/mol
  broken: S-C in C#CSc1nnno1 437.5, C-H in C 438.0
  formed: S-C in CSc1nnno1 326.6, C-H in C#C 557.2